# Conformers, calculated (gas phase, atoms numbered as in the SMILES, hydrogens last, from a machine-learned potential, ±0.1 kcal/mol)

## CC(=O)OCNC(=O)NCBr

conformer,shape,ΔE (kcal/mol)
1,C1-C2-O4-C5 -179°; C2-O4-C5-N6 -67°; O4-C5-N6-C7 -85°; C5-N6-C7-O8 -11°; N6-C7-N9-C10 165°,0.00
2,C1-C2-O4-C5 -179°; C2-O4-C5-N6 -66°; O4-C5-N6-C7 -82°; C5-N6-C7-O8 -12°; N6-C7-N9-C10 -167°,0.16
3,C1-C2-O4-C5 177°; C2-O4-C5-N6 -88°; O4-C5-N6-C7 116°; C5-N6-C7-O8 153°; N6-C7-N9-C10 169°; hydrogen bond N9-H···O3 1.91 Å,0.65
4,C1-C2-O4-C5 180°; C2-O4-C5-N6 -69°; O4-C5-N6-C7 -81°; C5-N6-C7-O8 -8°; N6-C7-N9-C10 -5°,0.76
5,C1-C2-O4-C5 180°; C2-O4-C5-N6 68°; O4-C5-N6-C7 104°; C5-N6-C7-O8 2°; N6-C7-N9-C10 -2°,1.43

## CC(=O)OCNC(=O)NCC(=O)O

conformer,shape,ΔE (kcal/mol)
1,C1-C2-O4-C5 -179°; C2-O4-C5-N6 89°; O4-C5-N6-C7 -106°; C5-N6-C7-O8 -166°; N6-C7-N9-C10 -177°; hydrogen bond N9-H···O3 1.89 Å; hydrogen bond O13-H···O8 1.75 Å,0.00
2,C1-C2-O4-C5 180°; C2-O4-C5-N6 68°; O4-C5-N6-C7 82°; C5-N6-C7-O8 13°; N6-C7-N9-C10 -170°,0.30
3,C1-C2-O4-C5 179°; C2-O4-C5-N6 -67°; O4-C5-N6-C7 -81°; C5-N6-C7-O8 -11°; N6-C7-N9-C10 166°,0.60
4,C1-C2-O4-C5 -175°; C2-O4-C5-N6 177°; O4-C5-N6-C7 -67°; C5-N6-C7-O8 -179°; N6-C7-N9-C10 174°,2.99
5,C1-C2-O4-C5 -179°; C2-O4-C5-N6 -67°; O4-C5-N6-C7 -81°; C5-N6-C7-O8 -12°; N6-C7-N9-C10 170°,2.99

## CC(=O)OCNC(=O)NCCN

conformer,shape,ΔE (kcal/mol)
1,C1-C2-O4-C5 177°; C2-O4-C5-N6 -72°; O4-C5-N6-C7 -81°; C5-N6-C7-O8 -7°; N6-C7-N9-C10 26°; hydrogen bond N6-H···N12 1.96 Å,0.00
2,C1-C2-O4-C5 -177°; C2-O4-C5-N6 -67°; O4-C5-N6-C7 -81°; C5-N6-C7-O8 -12°; N6-C7-N9-C10 171°,0.90
3,C1-C2-O4-C5 -180°; C2-O4-C5-N6 -67°; O4-C5-N6-C7 -82°; C5-N6-C7-O8 -15°; N6-C7-N9-C10 172°,1.00
4,C1-C2-O4-C5 177°; C2-O4-C5-N6 -73°; O4-C5-N6-C7 -68°; C5-N6-C7-O8 156°; N6-C7-N9-C10 -169°,1.37
5,C1-C2-O4-C5 179°; C2-O4-C5-N6 68°; O4-C5-N6-C7 80°; C5-N6-C7-O8 12°; N6-C7-N9-C10 -171°,1.50

## CC(=O)OCNC(=O)NCCc1ccccc1

conformer,shape,ΔE (kcal/mol)
1,C1-C2-O4-C5 -179°; C2-O4-C5-N6 -68°; O4-C5-N6-C7 -80°; C5-N6-C7-O8 -14°; N6-C7-N9-C10 166°,0.00
2,C1-C2-O4-C5 177°; C2-O4-C5-N6 -87°; O4-C5-N6-C7 116°; C5-N6-C7-O8 153°; N6-C7-N9-C10 175°; hydrogen bond N9-H···O3 1.93 Å,1.03
3,C1-C2-O4-C5 180°; C2-O4-C5-N6 69°; O4-C5-N6-C7 110°; C5-N6-C7-O8 -4°; N6-C7-N9-C10 16°,1.50
4,C1-C2-O4-C5 -179°; C2-O4-C5-N6 -66°; O4-C5-N6-C7 -84°; C5-N6-C7-O8 -14°; N6-C7-N9-C10 -20°,1.64
5,C1-C2-O4-C5 -178°; C2-O4-C5-N6 176°; O4-C5-N6-C7 -78°; C5-N6-C7-O8 -12°; N6-C7-N9-C10 169°,3.82

## CC(C)(C)CNC(=O)NCC#N

conformer,shape,ΔE (kcal/mol)
1,C1-C2-C5-N6 -60°; C2-C5-N6-C7 103°; C5-N6-C7-O8 -2°; N6-C7-N9-C10 166°; C7-N9-C10-C11 -80°,0.00
2,C1-C2-C5-N6 -61°; C2-C5-N6-C7 -98°; C5-N6-C7-O8 -5°; N6-C7-N9-C10 167°; C7-N9-C10-C11 -80°,0.02
3,C1-C2-C5-N6 60°; C2-C5-N6-C7 -107°; C5-N6-C7-O8 4°; N6-C7-N9-C10 -171°; C7-N9-C10-C11 -176°,0.63
4,C1-C2-C5-N6 -57°; C2-C5-N6-C7 -104°; C5-N6-C7-O8 -171°; N6-C7-N9-C10 166°; C7-N9-C10-C11 -84°,1.04

## CC(C)(C)CNC(=O)NCC(N)=O

conformer,shape,ΔE (kcal/mol)
1,C1-C2-C5-N6 -61°; C2-C5-N6-C7 -104°; C5-N6-C7-O8 1°; N6-C7-N9-C10 -174°; C7-N9-C10-C11 79°; hydrogen bond N12-H···O8 2.02 Å,0.00
2,C1-C2-C5-N6 -180°; C2-C5-N6-C7 97°; C5-N6-C7-O8 6°; N6-C7-N9-C10 -174°; C7-N9-C10-C11 79°; hydrogen bond N12-H···O8 2.02 Å,0.05
3,C1-C2-C5-N6 59°; C2-C5-N6-C7 -95°; C5-N6-C7-O8 -10°; N6-C7-N9-C10 168°; C7-N9-C10-C11 -156°,1.31